## Conformers, computed (isolated molecules, atoms numbered as in the SMILES, hydrogens last, from a machine-learned potential, ±0.004 eV)

### NCC[C@H]1CC[C@@H](C(F)(F)F)N1

conformer: shape | relative energy (eV)
1: H13-N1-C2-C3 180°; N1-C2-C3-C4 -51°; C2-C3-C4-C5 -167°; C6-C7-C8-F9 -66° | 0.000
2: H13-N1-C2-C3 -175°; N1-C2-C3-C4 -77°; C2-C3-C4-C5 -64°; C6-C7-C8-F9 174°; hydrogen bond N1-H···N12 2.29 Å | 0.041
3: H13-N1-C2-C3 65°; N1-C2-C3-C4 63°; C2-C3-C4-C5 66°; C6-C7-C8-F9 174° | 0.050
4: H13-N1-C2-C3 -180°; N1-C2-C3-C4 175°; C2-C3-C4-C5 66°; C6-C7-C8-F9 -67° | 0.066
5: H13-N1-C2-C3 -57°; N1-C2-C3-C4 177°; C2-C3-C4-C5 65°; C6-C7-C8-F9 -67° | 0.067

### O/C(=C/OC(F)(F)F)CBr

1: H11-O1-C2-C3 -148°; C2-C3-O4-C5 -136°; C3-O4-C5-F6 -178°; O1-C2-C9-Br10 -57° | 0.000
2: H11-O1-C2-C3 6°; C2-C3-O4-C5 119°; C3-O4-C5-F6 -64°; O1-C2-C9-Br10 73° | 0.065
3: H11-O1-C2-C3 -139°; C2-C3-O4-C5 9°; C3-O4-C5-F6 -71°; O1-C2-C9-Br10 -60° | 0.286
4: H11-O1-C2-C3 -11°; C2-C3-O4-C5 9°; C3-O4-C5-F6 178°; O1-C2-C9-Br10 -77° | 0.372

### O/C(=C\OC(F)(F)F)CBr

1: H11-O1-C2-C3 -3°; C2-C3-O4-C5 136°; C3-O4-C5-F6 60°; O1-C2-C9-Br10 -70° | 0.000
2: H11-O1-C2-C3 -3°; C2-C3-O4-C5 173°; C3-O4-C5-F6 61°; O1-C2-C9-Br10 -70° | 0.011
3: H11-O1-C2-C3 0°; C2-C3-O4-C5 -180°; C3-O4-C5-F6 -179°; O1-C2-C9-Br10 -180° | 0.051
4: H11-O1-C2-C3 154°; C2-C3-O4-C5 159°; C3-O4-C5-F6 -180°; O1-C2-C9-Br10 59° | 0.083
5: H11-O1-C2-C3 -155°; C2-C3-O4-C5 158°; C3-O4-C5-F6 60°; O1-C2-C9-Br10 -59° | 0.084

### C1CCC[C@H]2OC[C@H](CCC3CCNCC3)[C@H]2CC1

1: C7-C8-C9-C10 61°; C8-C9-C10-C11 60°; C9-C10-C11-C12 179° | 0.000
2: C7-C8-C9-C10 62°; C8-C9-C10-C11 176°; C9-C10-C11-C12 67° | 0.018
3: C7-C8-C9-C10 62°; C8-C9-C10-C11 177°; C9-C10-C11-C12 56° | 0.051
4: C7-C8-C9-C10 61°; C8-C9-C10-C11 176°; C9-C10-C11-C12 166° | 0.105
5: C7-C8-C9-C10 91°; C8-C9-C10-C11 -69°; C9-C10-C11-C12 -149°; C10 on C11 axial | 0.139

### C1CCC[C@H]2OC[C@@H](CCC3CCNCC3)[C@H]2CC1

1: C7-C8-C9-C10 -73°; C8-C9-C10-C11 -175°; C9-C10-C11-C12 -63°; C10 on C11 equatorial | 0.000
2: C7-C8-C9-C10 -76°; C8-C9-C10-C11 179°; C9-C10-C11-C12 62°; C10 on C11 equatorial | 0.037
3: C7-C8-C9-C10 -163°; C8-C9-C10-C11 169°; C9-C10-C11-C12 -175°; C10 on C11 equatorial | 0.092
4: C7-C8-C9-C10 -170°; C8-C9-C10-C11 50°; C9-C10-C11-C12 180°; C10 on C11 equatorial | 0.104
5: C7-C8-C9-C10 -63°; C8-C9-C10-C11 -173°; C9-C10-C11-C12 175°; C10 on C11 axial | 0.123

### C1CCC[C@H]2OC[C@@H](CCC3CCNCC3)[C@@H]2CC1

1: C7-C8-C9-C10 -62°; C8-C9-C10-C11 -170°; C9-C10-C11-C12 -61°; C10 on C11 equatorial | 0.000
2: C7-C8-C9-C10 -63°; C8-C9-C10-C11 -173°; C9-C10-C11-C12 68°; C10 on C11 equatorial | 0.040
3: C7-C8-C9-C10 -68°; C8-C9-C10-C11 82°; C9-C10-C11-C12 -169°; C10 on C11 equatorial | 0.062
4: C7-C8-C9-C10 69°; C8-C9-C10-C11 -169°; C9-C10-C11-C12 -61°; C10 on C11 equatorial | 0.065
5: C7-C8-C9-C10 56°; C8-C9-C10-C11 -177°; C9-C10-C11-C12 -162°; C10 on C11 axial | 0.083